Bonds broken and formed, computed (isolated molecules, 298.15 K, bond dissociation enthalpies in kJ/mol, ±2 kJ/mol)

CC(=O)c1cncc(S)c1 + BrBr (bromine) → CC(=O)Br + Sc1cncc(Br)c1: ΔH -29.8 kJ/mol
  broken: C-C in CC(=O)c1cncc(S)c1 408.7, Br-Br in BrBr (bromine) 192.5
  formed: C-Br in CC(=O)Br 290.0, C-Br in Sc1cncc(Br)c1 341.0